## Calculated bond dissociation enthalpy by substituent (isolated molecules, 298.15 K, ±0.5 kcal/mol)

{"substituent": "bromo", "molecule": "O=C(NBr)NOC(F)(F)F", "product": "O=C([N]OC(F)(F)F)NBr + [H]", "bond_dissociation_enthalpy_kcal_per_mol": 92.0}
{"substituent": "carboxymethyl", "molecule": "O=C(O)CNC(=O)NOC(F)(F)F", "product": "O=C(O)CNC(=O)[N]OC(F)(F)F + [H]", "bond_dissociation_enthalpy_kcal_per_mol": 92.2}
{"substituent": "H", "molecule": "NC(=O)NOC(F)(F)F", "product": "NC(=O)[N]OC(F)(F)F + [H]", "bond_dissociation_enthalpy_kcal_per_mol": 92.7}
{"substituent": "ethynyl", "molecule": "C#CNC(=O)NOC(F)(F)F", "product": "C#CNC(=O)[N]OC(F)(F)F + [H]", "bond_dissociation_enthalpy_kcal_per_mol": 93.2}
{"substituent": "2-hydroxyethyl", "molecule": "O=C(NCCO)NOC(F)(F)F", "product": "O=C([N]OC(F)(F)F)NCCO + [H]", "bond_dissociation_enthalpy_kcal_per_mol": 93.4}
{"substituent": "dihydroxyboryl", "molecule": "O=C(NOC(F)(F)F)NB(O)O", "product": "O=C([N]OC(F)(F)F)NB(O)O + [H]", "bond_dissociation_enthalpy_kcal_per_mol": 94.0}
{"substituent": "dimethylamino", "molecule": "CN(C)NC(=O)NOC(F)(F)F", "product": "CN(C)NC(=O)[N]OC(F)(F)F + [H]", "bond_dissociation_enthalpy_kcal_per_mol": 94.7}

{"substituent": "dimethylamino", "molecule": "CN(C)COC(=O)C(N)N", "product": "CN(C)CO[C]=O + N[CH]N", "bond_dissociation_enthalpy_kcal_per_mol": 83.4}
{"substituent": "methoxy", "molecule": "COCOC(=O)C(N)N", "product": "COCO[C]=O + N[CH]N", "bond_dissociation_enthalpy_kcal_per_mol": 83.8}
{"substituent": "methyl", "molecule": "CCOC(=O)C(N)N", "product": "CCO[C]=O + N[CH]N", "bond_dissociation_enthalpy_kcal_per_mol": 84.7}
{"substituent": "hydroxymethyl", "molecule": "NC(N)C(=O)OCCO", "product": "N[CH]N + O=[C]OCCO", "bond_dissociation_enthalpy_kcal_per_mol": 84.7}
{"substituent": "ethyl", "molecule": "CCCOC(=O)C(N)N", "product": "CCCO[C]=O + N[CH]N", "bond_dissociation_enthalpy_kcal_per_mol": 84.8}
{"substituent": "cyclopropyl", "molecule": "NC(N)C(=O)OCC1CC1", "product": "N[CH]N + O=[C]OCC1CC1", "bond_dissociation_enthalpy_kcal_per_mol": 84.9}
{"substituent": "aminomethyl", "molecule": "NCCOC(=O)C(N)N", "product": "NCCO[C]=O + N[CH]N", "bond_dissociation_enthalpy_kcal_per_mol": 85.0}
{"substituent": "isopropyl", "molecule": "CC(C)COC(=O)C(N)N", "product": "CC(C)CO[C]=O + N[CH]N", "bond_dissociation_enthalpy_kcal_per_mol": 85.0}
{"substituent": "tert-butyl", "molecule": "CC(C)(C)COC(=O)C(N)N", "product": "CC(C)(C)CO[C]=O + N[CH]N", "bond_dissociation_enthalpy_kcal_per_mol": 85.0}
{"substituent": "vinyl", "molecule": "C=CCOC(=O)C(N)N", "product": "C=CCO[C]=O + N[CH]N", "bond_dissociation_enthalpy_kcal_per_mol": 85.1}
{"substituent": "amino", "molecule": "NCOC(=O)C(N)N", "product": "NCO[C]=O + N[CH]N", "bond_dissociation_enthalpy_kcal_per_mol": 85.2}
{"substituent": "H", "molecule": "COC(=O)C(N)N", "product": "CO[C]=O + N[CH]N", "bond_dissociation_enthalpy_kcal_per_mol": 85.3}
{"substituent": "methylthio", "molecule": "CSCOC(=O)C(N)N", "product": "CSCO[C]=O + N[CH]N", "bond_dissociation_enthalpy_kcal_per_mol": 85.4}
{"substituent": "fluoro", "molecule": "NC(N)C(=O)OCF", "product": "N[CH]N + O=[C]OCF", "bond_dissociation_enthalpy_kcal_per_mol": 85.4}
{"substituent": "phenyl", "molecule": "NC(N)C(=O)OCc1ccccc1", "product": "N[CH]N + O=[C]OCc1ccccc1", "bond_dissociation_enthalpy_kcal_per_mol": 85.5}
{"substituent": "ethynyl", "molecule": "C#CCOC(=O)C(N)N", "product": "C#CCO[C]=O + N[CH]N", "bond_dissociation_enthalpy_kcal_per_mol": 85.7}
{"substituent": "acetoxy", "molecule": "CC(=O)OCOC(=O)C(N)N", "product": "CC(=O)OCO[C]=O + N[CH]N", "bond_dissociation_enthalpy_kcal_per_mol": 85.7}
{"substituent": "chloro", "molecule": "NC(N)C(=O)OCCl", "product": "N[CH]N + O=[C]OCCl", "bond_dissociation_enthalpy_kcal_per_mol": 85.8}
{"substituent": "bromo", "molecule": "NC(N)C(=O)OCBr", "product": "N[CH]N + O=[C]OCBr", "bond_dissociation_enthalpy_kcal_per_mol": 85.8}
{"substituent": "acetamido", "molecule": "CC(=O)NCOC(=O)C(N)N", "product": "CC(=O)NCO[C]=O + N[CH]N", "bond_dissociation_enthalpy_kcal_per_mol": 85.9}
{"substituent": "hydroxy", "molecule": "NC(N)C(=O)OCO", "product": "N[CH]N + O=[C]OCO", "bond_dissociation_enthalpy_kcal_per_mol": 86.2}
{"substituent": "benzyl", "molecule": "NC(N)C(=O)OCCc1ccccc1", "product": "N[CH]N + O=[C]OCCc1ccccc1", "bond_dissociation_enthalpy_kcal_per_mol": 86.2}
{"substituent": "mercapto", "molecule": "NC(N)C(=O)OCS", "product": "N[CH]N + O=[C]OCS", "bond_dissociation_enthalpy_kcal_per_mol": 86.3}
{"substituent": "acetyl", "molecule": "CC(=O)COC(=O)C(N)N", "product": "CC(=O)CO[C]=O + N[CH]N", "bond_dissociation_enthalpy_kcal_per_mol": 86.7}
{"substituent": "trifluoromethyl", "molecule": "NC(N)C(=O)OCC(F)(F)F", "product": "N[CH]N + O=[C]OCC(F)(F)F", "bond_dissociation_enthalpy_kcal_per_mol": 86.8}
{"substituent": "carboxy", "molecule": "NC(N)C(=O)OCC(=O)O", "product": "N[CH]N + O=[C]OCC(=O)O", "bond_dissociation_enthalpy_kcal_per_mol": 86.9}
{"substituent": "formyl", "molecule": "NC(N)C(=O)OCC=O", "product": "N[CH]N + O=[C]OCC=O", "bond_dissociation_enthalpy_kcal_per_mol": 86.9}
{"substituent": "carbamoyl", "molecule": "NC(=O)COC(=O)C(N)N", "product": "NC(=O)CO[C]=O + N[CH]N", "bond_dissociation_enthalpy_kcal_per_mol": 87.2}
{"substituent": "cyano", "molecule": "N#CCOC(=O)C(N)N", "product": "N#CCO[C]=O + N[CH]N", "bond_dissociation_enthalpy_kcal_per_mol": 87.4}
{"substituent": "methylsulfonyl", "molecule": "CS(=O)(=O)COC(=O)C(N)N", "product": "CS(=O)(=O)CO[C]=O + N[CH]N", "bond_dissociation_enthalpy_kcal_per_mol": 87.6}
{"substituent": "methoxycarbonyl", "molecule": "COC(=O)COC(=O)C(N)N", "product": "COC(=O)CO[C]=O + N[CH]N", "bond_dissociation_enthalpy_kcal_per_mol": 87.8}
{"substituent": "nitro", "molecule": "NC(N)C(=O)OC[N+](=O)[O-]", "product": "N[CH]N + O=[C]OC[N+](=O)[O-]", "bond_dissociation_enthalpy_kcal_per_mol": 89.3}

{"substituent": "vinyl", "molecule": "C=CC1CC(=O)N(OC)C1", "product": "C=C[C]1CC(=O)N(OC)C1 + [H]", "bond_dissociation_enthalpy_kcal_per_mol": 83.6}
{"substituent": "phenyl", "molecule": "CON1CC(c2ccccc2)CC1=O", "product": "CON1C[C](c2ccccc2)CC1=O + [H]", "bond_dissociation_enthalpy_kcal_per_mol": 85.5}
{"substituent": "ethynyl", "molecule": "C#CC1CC(=O)N(OC)C1", "product": "C#C[C]1CC(=O)N(OC)C1 + [H]", "bond_dissociation_enthalpy_kcal_per_mol": 87.1}
{"substituent": "formyl", "molecule": "CON1CC(C=O)CC1=O", "product": "CON1C[C](C=O)CC1=O + [H]", "bond_dissociation_enthalpy_kcal_per_mol": 88.5}
{"substituent": "acetyl", "molecule": "CON1CC(C(C)=O)CC1=O", "product": "CON1C[C](C(C)=O)CC1=O + [H]", "bond_dissociation_enthalpy_kcal_per_mol": 88.9}
{"substituent": "cyano", "molecule": "CON1CC(C#N)CC1=O", "product": "CON1C[C](C#N)CC1=O + [H]", "bond_dissociation_enthalpy_kcal_per_mol": 90.5}
{"substituent": "carboxy", "molecule": "CON1CC(C(=O)O)CC1=O", "product": "CON1C[C](C(=O)O)CC1=O + [H]", "bond_dissociation_enthalpy_kcal_per_mol": 91.0}
{"substituent": "methoxycarbonyl", "molecule": "COC(=O)C1CC(=O)N(OC)C1", "product": "COC(=O)[C]1CC(=O)N(OC)C1 + [H]", "bond_dissociation_enthalpy_kcal_per_mol": 91.2}
{"substituent": "amino", "molecule": "CON1CC(N)CC1=O", "product": "CON1C[C](N)CC1=O + [H]", "bond_dissociation_enthalpy_kcal_per_mol": 91.7}
{"substituent": "dimethylamino", "molecule": "CON1CC(N(C)C)CC1=O", "product": "CON1C[C](N(C)C)CC1=O + [H]", "bond_dissociation_enthalpy_kcal_per_mol": 91.7}
{"substituent": "carbamoyl", "molecule": "CON1CC(C(N)=O)CC1=O", "product": "CON1C[C](C(N)=O)CC1=O + [H]", "bond_dissociation_enthalpy_kcal_per_mol": 91.8}
{"substituent": "methylthio", "molecule": "CON1CC(SC)CC1=O", "product": "CON1C[C](SC)CC1=O + [H]", "bond_dissociation_enthalpy_kcal_per_mol": 92.1}
{"substituent": "mercapto", "molecule": "CON1CC(S)CC1=O", "product": "CON1C[C](S)CC1=O + [H]", "bond_dissociation_enthalpy_kcal_per_mol": 93.2}
{"substituent": "acetamido", "molecule": "CON1CC(NC(C)=O)CC1=O", "product": "CON1C[C](NC(C)=O)CC1=O + [H]", "bond_dissociation_enthalpy_kcal_per_mol": 93.8}
{"substituent": "nitro", "molecule": "CON1CC([N+](=O)[O-])CC1=O", "product": "CON1C[C]([N+](=O)[O-])CC1=O + [H]", "bond_dissociation_enthalpy_kcal_per_mol": 94.6}
{"substituent": "cyclopropyl", "molecule": "CON1CC(C2CC2)CC1=O", "product": "CON1C[C](C2CC2)CC1=O + [H]", "bond_dissociation_enthalpy_kcal_per_mol": 95.5}
{"substituent": "methoxy", "molecule": "COC1CC(=O)N(OC)C1", "product": "CO[C]1CC(=O)N(OC)C1 + [H]", "bond_dissociation_enthalpy_kcal_per_mol": 95.6}
{"substituent": "hydroxy", "molecule": "CON1CC(O)CC1=O", "product": "CON1C[C](O)CC1=O + [H]", "bond_dissociation_enthalpy_kcal_per_mol": 95.8}
{"substituent": "chloro", "molecule": "CON1CC(Cl)CC1=O", "product": "CON1C[C](Cl)CC1=O + [H]", "bond_dissociation_enthalpy_kcal_per_mol": 96.5}
{"substituent": "tert-butyl", "molecule": "CON1CC(C(C)(C)C)CC1=O", "product": "CON1C[C](C(C)(C)C)CC1=O + [H]", "bond_dissociation_enthalpy_kcal_per_mol": 96.5}
{"substituent": "methyl", "molecule": "CON1CC(C)CC1=O", "product": "CON1C[C](C)CC1=O + [H]", "bond_dissociation_enthalpy_kcal_per_mol": 96.9}
{"substituent": "bromo", "molecule": "CON1CC(Br)CC1=O", "product": "CON1C[C](Br)CC1=O + [H]", "bond_dissociation_enthalpy_kcal_per_mol": 97.3}
{"substituent": "ethyl", "molecule": "CCC1CC(=O)N(OC)C1", "product": "CC[C]1CC(=O)N(OC)C1 + [H]", "bond_dissociation_enthalpy_kcal_per_mol": 97.4}
{"substituent": "benzyl", "molecule": "CON1CC(Cc2ccccc2)CC1=O", "product": "CON1C[C](Cc2ccccc2)CC1=O + [H]", "bond_dissociation_enthalpy_kcal_per_mol": 97.5}
{"substituent": "aminomethyl", "molecule": "CON1CC(CN)CC1=O", "product": "CON1C[C](CN)CC1=O + [H]", "bond_dissociation_enthalpy_kcal_per_mol": 97.5}
{"substituent": "isopropyl", "molecule": "CON1CC(C(C)C)CC1=O", "product": "CON1C[C](C(C)C)CC1=O + [H]", "bond_dissociation_enthalpy_kcal_per_mol": 97.8}
{"substituent": "hydroxymethyl", "molecule": "CON1CC(CO)CC1=O", "product": "CON1C[C](CO)CC1=O + [H]", "bond_dissociation_enthalpy_kcal_per_mol": 98.3}
{"substituent": "methylsulfonyl", "molecule": "CON1CC(S(C)(=O)=O)CC1=O", "product": "CON1C[C](S(C)(=O)=O)CC1=O + [H]", "bond_dissociation_enthalpy_kcal_per_mol": 98.5}
{"substituent": "H", "molecule": "CON1CCCC1=O", "product": "CON1C[CH]CC1=O + [H]", "bond_dissociation_enthalpy_kcal_per_mol": 98.9}
{"substituent": "acetoxy", "molecule": "CON1CC(OC(C)=O)CC1=O", "product": "CON1C[C](OC(C)=O)CC1=O + [H]", "bond_dissociation_enthalpy_kcal_per_mol": 99.7}
{"substituent": "trifluoromethyl", "molecule": "CON1CC(C(F)(F)F)CC1=O", "product": "CON1C[C](C(F)(F)F)CC1=O + [H]", "bond_dissociation_enthalpy_kcal_per_mol": 99.9}
{"substituent": "fluoro", "molecule": "CON1CC(F)CC1=O", "product": "CON1C[C](F)CC1=O + [H]", "bond_dissociation_enthalpy_kcal_per_mol": 100.4}